Enthalpies of homolysis (calculated, isolated molecules, 298.15 K, ±0.5 kcal/mol):

**Oc1ccncc1Cl**

bond	radicals formed	enthalpy of homolysis (kcal/mol)
O-H	[O]c1ccncc1Cl + hydrogen atom, [H]	95.5
C-Cl	Oc1[c]cncc1 + chlorine atom, [Cl]	98.5
C-H	Oc1ccn[c]c1Cl + hydrogen atom, [H]	108.2
C-H	Oc1c[c]ncc1Cl + hydrogen atom, [H]	108.4
C-H	Oc1[c]cncc1Cl + hydrogen atom, [H]	115.2
C-O	hydroxyl radical, [OH] + Clc1[c]ccnc1	115.7

**Oc1ccncc1O**

bond	radicals formed	enthalpy of homolysis (kcal/mol)
O-H	[O]c1cnccc1O + hydrogen atom, [H]	81.6
O-H	[O]c1ccncc1O + hydrogen atom, [H]	85.1
C-H	Oc1[c]nccc1O + hydrogen atom, [H]	106.3
C-H	Oc1c[c]ncc1O + hydrogen atom, [H]	108.3
C-O	Oc1[c]cncc1 + hydroxyl radical, [OH]	112.2
C-O	hydroxyl radical, [OH] + Oc1[c]ccnc1	113.8
C-H	Oc1[c]cncc1O + hydrogen atom, [H]	114.0

**Oc1cnccc1-c1ccccc1**

bond	radicals formed	enthalpy of homolysis (kcal/mol)
O-H	[O]c1cnccc1-c1ccccc1 + hydrogen atom, [H]	87.4
C-H	Oc1[c]nccc1-c1ccccc1 + hydrogen atom, [H]	107.3
C-H	Oc1cn[c]cc1-c1ccccc1 + hydrogen atom, [H]	108.4
C-O	hydroxyl radical, [OH] + [c]1cnccc1-c1ccccc1	111.1
C-H	Oc1cnccc1-c1[c]cccc1 + hydrogen atom, [H]	111.5
C-H	Oc1cnccc1-c1c[c]ccc1 + hydrogen atom, [H]	112.9
C-H	Oc1cnc[c]c1-c1ccccc1 + hydrogen atom, [H]	113.0
C-H	Oc1cnccc1-c1cc[c]cc1 + hydrogen atom, [H]	113.1
C-C	Oc1[c]ccnc1 + phenyl radical, [c]1ccccc1	118.6